# Calculated conformers (isolated molecules, atoms numbered as in the SMILES, hydrogens last, machine-learned potential, ±0.1 kcal/mol)

## COc1ccnc(C(=O)Nc2cccc3ccncc23)c1

conformer	shape	relative energy (kcal/mol)
1	C1-O2-C3-C4 179°; N6-C7-C8-O9 180°; C7-C8-N10-C11 180°; C8-N10-C11-C12 -1°; hydrogen bond N10-H···N6 2.06 Å	0.00
2	C1-O2-C3-C4 0°; N6-C7-C8-O9 -180°; C7-C8-N10-C11 -180°; C8-N10-C11-C12 0°; hydrogen bond N10-H···N6 2.05 Å	0.81

## S=C(NC1CCC1)N[C@@H]1CO1

conformer	shape	relative energy (kcal/mol)
1	S1-C2-N3-C4 3°; C2-N3-C4-C5 82°; S1-C2-N8-C9 155°; C2-N8-C9-C10 149°; hydrogen bond N3-H···O11 2.23 Å	0.00
2	S1-C2-N3-C4 2°; C2-N3-C4-C5 175°; S1-C2-N8-C9 156°; C2-N8-C9-C10 149°; hydrogen bond N3-H···O11 2.25 Å	0.50
3	S1-C2-N3-C4 3°; C2-N3-C4-C5 -178°; S1-C2-N8-C9 156°; C2-N8-C9-C10 149°; hydrogen bond N3-H···O11 2.24 Å	1.60
4	S1-C2-N3-C4 -175°; C2-N3-C4-C5 -77°; S1-C2-N8-C9 -3°; C2-N8-C9-C10 -100°	1.88
5	S1-C2-N3-C4 -180°; C2-N3-C4-C5 180°; S1-C2-N8-C9 3°; C2-N8-C9-C10 -106°	1.99

## CN(/C=C\P(C)C)C[C@@H]1CO1

conformer	shape	relative energy (kcal/mol)
1	C1-N2-C3-C4 -171°; C3-C4-P5-C6 -134°; C1-N2-C8-C9 89°; N2-C8-C9-C10 18°	0.00
2	C1-N2-C3-C4 161°; C3-C4-P5-C6 108°; C1-N2-C8-C9 -72°; N2-C8-C9-C10 149°	0.46
3	C1-N2-C3-C4 0°; C3-C4-P5-C6 -130°; C1-N2-C8-C9 78°; N2-C8-C9-C10 19°	0.93
4	C1-N2-C3-C4 -5°; C3-C4-P5-C6 134°; C1-N2-C8-C9 -68°; N2-C8-C9-C10 150°	1.15

## C#Cc1cccc(/C=C/CC=C)c1

conformer	shape	relative energy (kcal/mol)
1	C6-C7-C8-C9 -168°; C8-C9-C10-C11 117°; C9-C10-C11-C12 117°	0.00
2	C6-C7-C8-C9 10°; C8-C9-C10-C11 -118°; C9-C10-C11-C12 -117°	0.00
3	C6-C7-C8-C9 173°; C8-C9-C10-C11 118°; C9-C10-C11-C12 118°	0.01
4	C6-C7-C8-C9 3°; C8-C9-C10-C11 115°; C9-C10-C11-C12 -11°	0.12
5	C6-C7-C8-C9 -170°; C8-C9-C10-C11 116°; C9-C10-C11-C12 -11°	0.12

## C#Cc1cccc(/C=C\CC=C)c1

conformer	shape	relative energy (kcal/mol)
1	C6-C7-C8-C9 143°; C8-C9-C10-C11 104°; C9-C10-C11-C12 -9°	0.00
2	C6-C7-C8-C9 -39°; C8-C9-C10-C11 105°; C9-C10-C11-C12 -9°	0.06
3	C6-C7-C8-C9 -42°; C8-C9-C10-C11 110°; C9-C10-C11-C12 -128°	0.80
4	C6-C7-C8-C9 139°; C8-C9-C10-C11 110°; C9-C10-C11-C12 117°	0.81
5	C6-C7-C8-C9 -43°; C8-C9-C10-C11 110°; C9-C10-C11-C12 117°	0.92

## O=C(O)[C@@H]1CCCN[C@H]1Br

conformer	shape	relative energy (kcal/mol)
1	O1-C2-O3-H11 0°; O1-C2-C4-C5 75°; C2 on C4 equatorial; Br10 on C9 equatorial	0.00
2	O1-C2-O3-H11 -2°; O1-C2-C4-C5 -100°; C2 on C4 equatorial; Br10 on C9 equatorial	0.66
3	O1-C2-O3-H11 1°; O1-C2-C4-C5 71°; C2 on C4 equatorial; Br10 on C9 equatorial	0.76
4	O1-C2-O3-H11 -1°; O1-C2-C4-C5 -90°	1.05
5	O1-C2-O3-H11 -2°; O1-C2-C4-C5 -102°; C2 on C4 equatorial; Br10 on C9 equatorial	1.32